A relaxed molecule: calculated positions (Å); atoms in the order of the SMILES, hydrogens last

CO[C@@H]1N[C@@H]1C

Positions:
C1 -1.443 1.768 -0.083
O2 -0.930 0.552 -0.599
C3 -0.555 -0.304 0.412
N4 0.673 0.038 1.125
C5 0.638 -1.140 0.226
C6 1.473 -1.048 -1.016
H7 -1.707 2.388 -0.933
H8 -0.690 2.272 0.525
H9 -2.336 1.588 0.523
H10 -1.386 -0.682 1.004
H11 0.607 -0.245 2.096
H12 0.613 -2.111 0.706
H13 2.516 -1.264 -0.788
H14 1.404 -0.050 -1.437
H15 1.126 -1.765 -1.760